Computed proton affinities (isolated molecules, 298.15 K, ±0.02 eV)

C=CCOC=CC(F)(F)F

{"ion_formed": "C=CC[OH+]C=CC(F)(F)F", "atom": "O", "proton_affinity_ev": 7.829}

C=CCOC=CCF

{"ion_formed": "C=CC[OH+]C=CCF", "atom": "O", "proton_affinity_ev": 8.418}

C=CCOC=CCc1ccccc1

{"ion_formed": "C=CC[OH+]C=CCc1ccccc1", "atom": "O", "proton_affinity_ev": 8.787}

C=CCOC=CCl

{"ion_formed": "C=CC[OH+]C=CCl", "atom": "O", "proton_affinity_ev": 8.172}

C=CCOC=COC

{"ion_formed": "C=CC[OH+]C=COC", "atom": "O", "proton_affinity_ev": 8.673}
{"ion_formed": "C=CCOC=C[OH+]C", "atom": "O", "proton_affinity_ev": 8.566}

C=CCOC=CS

{"ion_formed": "C=CCOC=C[SH2+]", "atom": "S", "proton_affinity_ev": 8.485}
{"ion_formed": "C=CC[OH+]C=CS", "atom": "O", "proton_affinity_ev": 8.299}